## Effects of one substituent, computed (isolated molecules)

### Length of the C:N bond

| substituent | molecule | length of the C:N bond (Å) |
| --- | --- | --- |
| dimethylamino | CN(C)c1cc(C(C)(C)C)no1 | 1.308 |
| phenyl | CC(C)(C)c1cc(-c2ccccc2)on1 | 1.309 |
| cyano | CC(C)(C)c1cc(C#N)on1 | 1.310 |
| methoxy | COc1cc(C(C)(C)C)no1 | 1.308 |
| hydroxy | CC(C)(C)c1cc(O)on1 | 1.311 |
| aminomethyl | CC(C)(C)c1cc(CN)on1 | 1.308 |
| nitro | CC(C)(C)c1cc([N+](=O)[O-])on1 | 1.313 |
| hydroxymethyl | CC(C)(C)c1cc(CO)on1 | 1.308 |
| formyl | CC(C)(C)c1cc(C=O)on1 | 1.314 |
| H | CC(C)(C)c1ccon1 | 1.311 |
| ethynyl | C#Cc1cc(C(C)(C)C)no1 | 1.310 |

### Length of the N:O bond

| substituent | molecule | length of the N:O bond (Å) |
| --- | --- | --- |
| H | Brc1ccon1 | 1.393 |
| hydroxymethyl | OCc1cc(Br)no1 | 1.399 |
| tert-butyl | CC(C)(C)c1cc(Br)no1 | 1.397 |
| fluoro | Fc1cc(Br)no1 | 1.410 |
| methylsulfonyl | CS(=O)(=O)c1cc(Br)no1 | 1.398 |
| acetoxy | CC(=O)Oc1cc(Br)no1 | 1.405 |
| cyano | N#Cc1cc(Br)no1 | 1.387 |
| ethynyl | C#Cc1cc(Br)no1 | 1.389 |
| carboxy | O=C(O)c1cc(Br)no1 | 1.387 |
| carbamoyl | NC(=O)c1cc(Br)no1 | 1.393 |
| trifluoromethyl | FC(F)(F)c1cc(Br)no1 | 1.393 |
| acetamido | CC(=O)Nc1cc(Br)no1 | 1.409 |
| chloro | Clc1cc(Br)no1 | 1.401 |
| acetyl | CC(=O)c1cc(Br)no1 | 1.388 |
| methoxy | COc1cc(Br)no1 | 1.411 |
| benzyl | Brc1cc(Cc2ccccc2)on1 | 1.398 |
| bromo | Brc1cc(Br)on1 | 1.402 |
| hydroxy | Oc1cc(Br)no1 | 1.416 |
| vinyl | C=Cc1cc(Br)no1 | 1.395 |
| amino | Nc1cc(Br)no1 | 1.414 |